## Reaction enthalpies from bond strengths, calculated (isolated molecules, 298.15 K, bond dissociation enthalpies in kJ/mol, ±2 kJ/mol)

C=CCC1CC1CF + O -> OCF + C=CCC1CC1
Broken: C-C in C=CCC1CC1CF 425, O-H in O 496
Formed: C-O in OCF 432, C-H in C=CCC1CC1 455
ΔH = 921 - 887 = 34 kJ/mol

CCCC(C)(C)C1CC1 + S -> CS + CCC(C)(C)C1CC1
Broken: C-C in CCCC(C)(C)C1CC1 371, S-H in S 380
Formed: C-S in CS 311, C-H in CCC(C)(C)C1CC1 422
ΔH = 751 - 733 = 18 kJ/mol